Calculated conformers of O=C(Nc1sncc1Cl)[C@@H]1SCN[C@@H](/C=N/O)C[C@H]1NO (gas phase, atoms numbered as in the SMILES, hydrogens last, from a machine-learned potential, ±0.4 kJ/mol):

{"conformer": "1", "shape": "O1-C2-N3-C4 -1°; C2-N3-C4-S5 2°; O1-C2-C10-S11 150°; N13-C14-C15-N16 -125°; C15-N16-O17-H30 -179°", "relative_energy_kj_per_mol": 0.00}
{"conformer": "2", "shape": "O1-C2-N3-C4 2°; C2-N3-C4-S5 0°; O1-C2-C10-S11 158°; N13-C14-C15-N16 2°; C15-N16-O17-H30 179°; hydrogen bond N13-H···N16 2.12 Å", "relative_energy_kj_per_mol": 0.35}
{"conformer": "3", "shape": "O1-C2-N3-C4 -1°; C2-N3-C4-S5 0°; O1-C2-C10-S11 164°; N13-C14-C15-N16 -124°; C15-N16-O17-H30 -180°", "relative_energy_kj_per_mol": 1.70}
{"conformer": "4", "shape": "O1-C2-N3-C4 -1°; C2-N3-C4-S5 0°; O1-C2-C10-S11 83°; N13-C14-C15-N16 126°; C15-N16-O17-H30 -179°", "relative_energy_kj_per_mol": 6.88}
{"conformer": "5", "shape": "O1-C2-N3-C4 -1°; C2-N3-C4-S5 2°; O1-C2-C10-S11 145°; N13-C14-C15-N16 127°; C15-N16-O17-H30 180°", "relative_energy_kj_per_mol": 10.92}